Relaxed molecules: calculated positions (Å); atoms in the order of the SMILES, hydrogens last

Cc1ccc([Si](C)(C)C)[nH]1:

atom x y z
C1 2.759 -0.442 2.673
C2 1.503 -0.694 1.914
C3 0.518 -1.638 2.085
C4 -0.459 -1.420 1.078
C5 -0.062 -0.346 0.302
Si6 -0.895 0.429 -1.160
C7 -2.473 -0.513 -1.472
C8 -1.270 2.226 -0.800
C9 0.223 0.343 -2.656
N10 1.142 0.074 0.840
H11 3.639 -0.537 2.036
H12 2.769 0.556 3.112
H13 2.850 -1.164 3.480
H14 0.510 -2.396 2.849
H15 -1.363 -1.988 0.929
H16 -2.268 -1.561 -1.692
H17 -3.010 -0.090 -2.324
H18 -3.134 -0.472 -0.606
H19 -1.937 2.322 0.057
H20 -0.360 2.784 -0.576
H21 -1.747 2.706 -1.658
H22 1.172 0.850 -2.471
H23 0.446 -0.692 -2.918
H24 -0.242 0.820 -3.520
H25 1.686 0.845 0.496

Bonds of each atom but hydrogen, with their lengths:
C1: C2 1.489, H11 1.091, H12 1.090, H13 1.087
C2: C1 1.489, C3 1.375, N10 1.369
C3: C2 1.375, C4 1.420, H14 1.076
C4: C3 1.420, C5 1.383, H15 1.078
C5: C4 1.383, Si6 1.853, N10 1.384
Si6: C5 1.853, C7 1.864, C8 1.871, C9 1.870
C7: Si6 1.864, H16 1.090, H17 1.092, H18 1.090
C8: Si6 1.871, H19 1.090, H20 1.091, H21 1.093
C9: Si6 1.870, H22 1.092, H23 1.091, H24 1.091
N10: C2 1.369, C5 1.384, H25 1.004

Angles: C1–C2–C3 131°, C1–C2–N10 122°, C3–C2–N10 107°, C2–C3–C4 107°, C3–C4–C5 109°, C4–C5–Si6 130°, C4–C5–N10 105°, Si6–C5–N10 125°, C5–Si6–C7 108°, C5–Si6–C8 110°, C5–Si6–C9 110°, C7–Si6–C8 110°, C7–Si6–C9 110°, C8–Si6–C9 109°, C2–N10–C5 111°

C[S@@](=O)[C@@H]1C[C@H]1c1cccs1:

atom x y z
C1 3.336 1.463 -0.692
S2 2.589 0.565 0.671
O3 2.314 1.563 1.734
C4 1.022 0.260 -0.136
C5 0.011 1.364 -0.163
C6 -0.184 0.197 0.761
C7 -1.238 -0.801 0.488
C8 -2.413 -0.635 -0.193
C9 -3.190 -1.825 -0.262
C10 -2.591 -2.874 0.371
S11 -1.083 -2.423 1.047
H12 2.707 2.320 -0.925
H13 4.318 1.788 -0.361
H14 3.429 0.798 -1.550
H15 1.077 -0.436 -0.963
H16 -0.611 1.435 -1.043
H17 0.295 2.295 0.307
H18 0.025 0.416 1.802
H19 -2.712 0.311 -0.618
H20 -4.149 -1.895 -0.754
H21 -2.953 -3.882 0.479

Bonds of each atom but hydrogen, with their lengths:
C1: S2 1.795, H12 1.088, H13 1.086, H14 1.090
S2: C1 1.795, O3 1.484, C4 1.789
O3: S2 1.484
C4: S2 1.789, C5 1.497, C6 1.504, H15 1.082
C5: C4 1.497, C6 1.501, H16 1.080, H17 1.081
C6: C4 1.504, C5 1.501, C7 1.477, H18 1.084
C7: C6 1.477, C8 1.368, S11 1.723
C8: C7 1.368, C9 1.423, H19 1.079
C9: C8 1.423, C10 1.364, H20 1.080
C10: C9 1.364, S11 1.713, H21 1.076
S11: C7 1.723, C10 1.713

Angles: C1–S2–O3 107°, C1–S2–C4 96°, O3–S2–C4 106°, S2–C4–C5 118°, S2–C4–C6 116°, C5–C4–C6 60°, C4–C5–C6 60°, C4–C6–C5 60°, C4–C6–C7 119°, C5–C6–C7 120°, C6–C7–C8 129°, C6–C7–S11 121°, C8–C7–S11 111°, C7–C8–C9 113°, C8–C9–C10 112°, C9–C10–S11 112°, C7–S11–C10 92°